## Geometry and vibrations, calculated (gas phase, Å, at the energy minimum)

### C=C[C@@]1(O)[C@@H](C#Cc2nnn[nH]2)CCC[C@@H](F)[C@@H]1OC, C13H17FN4O2

37
C13H17FN4O2
C 1.384 -2.203 -0.004
H 0.888 -3.034 -0.501
N 3.461 3.220 0.981
C -0.273 -0.650 -1.275
F -0.297 0.475 2.036
C 2.514 2.311 1.107
C -1.103 0.066 -0.183
C -0.243 0.272 -2.475
H -1.809 -1.695 -1.719
H -2.813 1.973 -0.924
H 1.435 -1.284 1.942
C -0.610 -1.833 1.578
H -0.896 -2.040 2.610
O -0.874 -1.887 -1.584
H 0.203 1.246 -2.301
H -1.176 -2.515 0.940
N 2.285 3.717 2.759
C -1.075 -0.426 1.273
H -4.224 0.904 -0.749
H 0.986 2.124 2.570
H -0.620 0.648 -4.505
H -0.800 1.117 -0.160
N 1.787 2.610 2.198
H 1.702 -1.167 -1.836
C 0.888 -2.075 1.427
C 1.197 -0.962 -0.890
C 2.223 1.196 0.287
N 3.286 4.073 2.023
H 1.130 -3.003 1.946
C -3.219 1.109 -0.393
O -2.441 -0.043 -0.652
C 1.805 0.220 -0.285
H -2.093 -0.303 1.643
H 2.453 -2.421 0.014
H -1.116 -1.024 -3.886
C -0.688 -0.052 -3.685
H -3.257 1.335 0.676

Frequencies (harmonic, cm-1): 32, 47, 48, 66, 83, 96, 105, 123, 139, 184, 192, 214, 231, 256, 279, 306, 314, 322, 338, 361, 377, 404, 444, 457, 482, 498, 503, 562, 575, 612, 646, 654, 684, 713, 739, 744, 796, 832, 874, 901, 933, 953, 960, 991, 996, 1004, 1020, 1025, 1036, 1063, 1074, 1078, 1088, 1104, 1132, 1140, 1147, 1173, 1189, 1200, 1222, 1232, 1249, 1261, 1297, 1318, 1321, 1336, 1347, 1355, 1370, 1377, 1391, 1402, 1412, 1417, 1421, 1432, 1447, 1476, 1484, 1490, 1499, 1504, 1514, 1580, 1692, 2316, 3010, 3038, 3044, 3047, 3051, 3059, 3074, 3076, 3089, 3099, 3115, 3148, 3149, 3161, 3249, 3628, 3772
Zero-point energy: 8.153 eV
Entropy at 298.15 K (vibrations below 60 cm^-1 counted as 60): 587.5 J/(mol K)
Rotational constants (GHz): 0.518, 0.226, 0.224

### C=C[C@]1(O)CC[C@@](C(=O)O)(C(=O)[C@@H]2CC[C@H]3CCC[C@H]32)CC1, C18H26O4

48
C18H26O4
H -2.513 -1.159 1.971
H -0.972 -1.691 -2.308
H -3.942 0.742 1.862
C -2.882 0.993 1.787
H 3.418 0.454 -1.553
C -2.032 -0.212 2.210
C 0.835 -1.017 -3.278
H 2.054 -1.076 -0.194
C 0.067 -1.498 -2.053
C -0.532 -1.078 0.350
H -3.253 2.888 2.846
H 1.660 0.597 0.199
O 2.944 -1.894 -2.447
C 2.632 -0.004 -5.359
H 1.330 -0.585 2.559
H 2.993 -2.528 -3.167
H 0.494 -2.429 -1.688
C -2.545 2.060 2.828
C 1.598 -0.162 -0.579
H 0.102 -1.832 2.823
H 4.136 -0.036 -3.904
C -2.522 1.256 4.129
H 0.367 -0.117 -3.684
C -1.812 -0.051 3.748
C 2.369 0.297 -1.812
O -1.696 0.723 -1.934
H -2.229 -0.901 4.287
H 0.788 -1.777 -4.061
H -2.024 1.772 4.951
C -0.676 0.750 -1.295
C -0.617 -0.221 1.595
H 1.598 -0.170 -5.626
H 0.060 1.020 3.918
H 0.027 -0.447 4.890
H 3.291 0.347 -6.140
O -0.929 -2.219 0.353
H -0.781 2.600 -1.103
C -0.288 -0.017 3.940
C 0.130 -0.484 -0.913
H -0.310 0.802 1.369
O -0.166 1.909 -0.823
H -2.696 1.304 0.758
H -1.554 2.478 2.629
C 0.267 -0.757 2.728
H 1.973 1.249 -2.171
C 3.089 -0.214 -4.126
H -3.548 1.052 4.440
C 2.296 -0.716 -2.951

Frequencies (harmonic, cm-1): 22, 31, 44, 52, 60, 90, 114, 134, 151, 154, 181, 189, 198, 214, 254, 303, 304, 314, 319, 355, 371, 385, 388, 401, 412, 466, 483, 524, 533, 554, 560, 584, 592, 602, 683, 689, 694, 718, 738, 760, 793, 802, 821, 833, 875, 896, 911, 915, 928, 942, 949, 955, 966, 970, 979, 991, 996, 1010, 1025, 1028, 1039, 1050, 1063, 1066, 1081, 1100, 1115, 1128, 1145, 1165, 1175, 1187, 1196, 1198, 1202, 1227, 1240, 1247, 1275, 1283, 1286, 1292, 1310, 1313, 1319, 1328, 1330, 1338, 1341, 1343, 1348, 1359, 1364, 1371, 1376, 1390, 1393, 1406, 1414, 1459, 1477, 1484, 1492, 1492, 1495, 1498, 1503, 1507, 1512, 1689, 1759, 1801, 3024, 3029, 3030, 3040, 3042, 3045, 3048, 3056, 3062, 3068, 3072, 3088, 3088, 3091, 3094, 3097, 3098, 3103, 3106, 3112, 3136, 3143, 3158, 3243, 3756, 3817
Zero-point energy: 11.396 eV
Entropy at 298.15 K (vibrations below 60 cm^-1 counted as 60): 617.8 J/(mol K)
Rotational constants (GHz): 0.676, 0.157, 0.148

### C=C[C@@]1(O)CC[C@@H](Oc2cccc(S(C)(=O)=O)c2C(F)F)C1, C15H18F2O4S

40
C15H18F2O4S
C 1.313 0.484 -5.903
C -0.766 -0.090 0.940
H -1.085 -0.223 -4.764
H -1.632 -0.389 -1.487
H 0.762 -1.783 -0.720
H 0.598 -0.170 -6.382
H -1.702 -1.823 0.072
C -0.949 0.071 3.335
H 0.663 1.406 -2.130
O -0.273 0.446 -0.192
F 1.556 1.657 1.653
C -1.498 -1.278 0.980
H 1.327 -0.523 5.105
C -0.500 0.617 2.128
H 1.677 1.048 4.317
H 2.147 -0.747 -2.400
H -0.411 -2.313 -1.925
C -0.559 -0.202 -1.435
C -0.110 0.754 -2.540
H -0.916 1.380 -2.920
C 0.273 1.908 2.055
H 0.313 2.435 3.001
O -0.837 2.222 4.854
H 2.115 1.233 -4.119
O -0.553 -0.863 -4.284
H 1.390 0.975 6.081
C -1.954 -1.776 2.193
O -1.271 0.024 5.915
H -2.003 -1.498 4.332
F -0.272 2.753 1.147
C -1.672 -1.117 3.379
H 1.987 1.042 -6.535
C 1.375 0.585 -4.577
H -2.520 -2.696 2.210
S -0.603 0.809 4.922
C 0.254 -1.499 -1.640
H 1.486 -2.062 -3.381
C 0.487 -0.150 -3.620
C 1.227 -1.192 -2.782
C 1.135 0.546 5.114

Frequencies (harmonic, cm-1): 16, 30, 42, 55, 67, 80, 99, 103, 140, 145, 170, 182, 211, 220, 235, 255, 270, 282, 301, 317, 340, 347, 366, 391, 401, 429, 459, 474, 487, 523, 544, 562, 569, 608, 626, 642, 668, 684, 724, 760, 762, 778, 816, 822, 833, 864, 918, 931, 944, 949, 977, 982, 996, 1000, 1003, 1020, 1029, 1053, 1075, 1086, 1090, 1105, 1125, 1132, 1153, 1173, 1193, 1210, 1226, 1232, 1250, 1279, 1302, 1312, 1318, 1325, 1331, 1349, 1358, 1360, 1373, 1381, 1400, 1401, 1443, 1454, 1459, 1466, 1476, 1481, 1494, 1499, 1507, 1626, 1638, 1692, 3058, 3058, 3062, 3064, 3072, 3116, 3117, 3131, 3150, 3161, 3164, 3172, 3175, 3198, 3228, 3231, 3248, 3815
Zero-point energy: 8.585 eV
Entropy at 298.15 K (vibrations below 60 cm^-1 counted as 60): 633.0 J/(mol K)
Rotational constants (GHz): 0.681, 0.119, 0.109

### C=C[C@@]1(O)CN(C(F)(F)F)[C@]2(C)[C@@H](C)N[C@@H](C(=O)O)C[C@@H]21, C13H19F3N2O3

40
C13H19F3N2O3
H 1.087 -0.990 1.162
H 0.953 1.326 -2.428
C 1.496 1.165 -1.498
C -2.819 -0.861 -0.845
C -0.659 0.385 -0.490
N 0.799 -1.283 -1.330
C 1.533 -0.101 0.702
C -0.139 1.155 1.879
C 3.034 -0.301 0.631
H 2.532 0.953 -1.741
H 3.422 -0.480 1.635
H -4.854 -1.310 -0.587
O -1.619 2.580 3.064
C -0.987 1.375 0.629
C -0.577 -1.800 -1.411
N 1.250 1.097 1.487
C 0.843 0.058 -0.675
C -3.846 -1.434 -0.220
H -2.050 1.321 0.869
H -2.996 -0.270 -1.737
C -0.323 2.241 2.910
H -1.872 -1.166 1.447
F 1.424 -2.852 -2.791
H 1.847 1.157 2.301
O -1.261 -1.602 0.846
H 1.471 2.079 -0.908
O 0.560 2.726 3.567
F 1.141 -0.883 -3.589
C 1.538 -1.557 -2.474
H -0.987 -1.670 -2.416
H -3.705 -2.055 0.654
H -0.462 0.229 2.383
C -1.381 -0.971 -0.420
F 2.834 -1.283 -2.327
H -1.644 3.235 3.774
H 3.284 -1.162 0.018
H 3.532 0.579 0.230
H -0.790 2.387 0.273
H -0.622 -2.853 -1.144
H -0.990 0.833 -1.432

Frequencies (harmonic, cm-1): 41, 50, 60, 71, 77, 98, 134, 158, 171, 174, 222, 227, 246, 250, 263, 274, 296, 314, 315, 326, 364, 369, 379, 395, 410, 446, 457, 488, 514, 543, 558, 583, 605, 623, 640, 650, 688, 699, 716, 731, 744, 778, 811, 848, 898, 934, 943, 952, 971, 984, 1002, 1019, 1022, 1033, 1039, 1077, 1087, 1101, 1117, 1133, 1144, 1169, 1176, 1180, 1188, 1212, 1223, 1226, 1262, 1276, 1295, 1302, 1322, 1331, 1343, 1355, 1360, 1366, 1385, 1393, 1404, 1408, 1412, 1419, 1427, 1457, 1479, 1490, 1499, 1511, 1512, 1513, 1531, 1690, 1820, 2941, 3002, 3021, 3033, 3047, 3048, 3062, 3093, 3116, 3126, 3137, 3150, 3156, 3160, 3162, 3247, 3540, 3768, 3810
Zero-point energy: 8.853 eV
Entropy at 298.15 K (vibrations below 60 cm^-1 counted as 60): 601.7 J/(mol K)
Rotational constants (GHz): 0.475, 0.239, 0.182